Reaction energies, computed (isolated molecules, 298.15 K, ±3 kJ/mol)

| reaction | ΔH (kJ/mol) | Gibbs energy of reaction (kJ/mol) |
| --- | --- | --- |
| FCc1ccc(F)cc1Cl + Cl → FCc1ccc(F)cc1 + ClCl | 122.9 | 119.8 |
| O=[N+]([O-])c1cc(F)ccc1CF + O → FCc1ccc(F)cc1 + O[N+](=O)[O-] | 117.5 | 108.4 |
| Fc1ccc(C(F)Cl)cc1 + Cl → FCc1ccc(F)cc1 + ClCl | 127.8 | 124.3 |
| O=[N+]([O-])c1cc(CF)ccc1F + O → FCc1ccc(F)cc1 + O[N+](=O)[O-] | 96.2 | 90.5 |
| O=[N+]([O-])c1cc(Br)ccc1F + O → Fc1ccc(Br)cc1 + O[N+](=O)[O-] | 91.1 | 87.4 |
| Fc1ccc(Cl)cc1 + Br → Fc1ccc(Br)cc1 + Cl | -4.5 | -4.5 |
| Fc1ccc(Br)c(Cl)c1 + Cl → Fc1ccc(Br)cc1 + ClCl | 111.4 | 110.7 |
| Fc1ccc(Br)cc1Cl + Cl → Fc1ccc(Br)cc1 + ClCl | 109.0 | 108.8 |
| O=[N+]([O-])c1cc(F)ccc1Cl + O → Fc1ccc(Cl)cc1 + O[N+](=O)[O-] | 91.5 | 87.9 |
| Fc1ccc(Cl)cc1Cl + Cl → Fc1ccc(Cl)cc1 + ClCl | 108.9 | 108.6 |
| Fc1ccc(Cl)c(Cl)c1 + Cl → Fc1ccc(Cl)cc1 + ClCl | 111.2 | 110.6 |
| O=[N+]([O-])c1cc(Cl)ccc1F + O → Fc1ccc(Cl)cc1 + O[N+](=O)[O-] | 91.1 | 87.4 |
| NCc1ccc(O)c(Cl)c1 + Cl → NCc1ccc(O)cc1 + ClCl | 130.0 | 127.1 |
| CN + Cc1ccc(O)cc1 → NCc1ccc(O)cc1 + C | -17.7 | -7.6 |
| NCc1ccc(O)c([N+](=O)[O-])c1 + O → NCc1ccc(O)cc1 + O[N+](=O)[O-] | 144.4 | 135.9 |
| NC(Cl)c1ccc(O)cc1 + Cl → NCc1ccc(O)cc1 + ClCl | 144.1 | 139.8 |
| Nc1ccc(Cl)cc1 + Br → Nc1ccc(Br)cc1 + Cl | -5.0 | -4.9 |
| Nc1ccc(Br)c([N+](=O)[O-])c1 + O → Nc1ccc(Br)cc1 + O[N+](=O)[O-] | 100.2 | 94.6 |
| Nc1ccc(Br)cc1Cl + Cl → Nc1ccc(Br)cc1 + ClCl | 125.1 | 122.5 |
| Nc1ccc(Br)cc1[N+](=O)[O-] + O → Nc1ccc(Br)cc1 + O[N+](=O)[O-] | 129.5 | 123.2 |
| CN=Cc1ccc(N)cc1 + O → Nc1ccc(C=O)cc1 + CN | 16.8 | 11.9 |
| Nc1ccc(C=O)cc1[N+](=O)[O-] + O → Nc1ccc(C=O)cc1 + O[N+](=O)[O-] | 132.1 | 126.9 |
| Nc1ccc(C=NO)cc1 + O → Nc1ccc(C=O)cc1 + NO | 46.8 | 42.2 |
| Nc1ccc(C=O)c(Cl)c1 + Cl → Nc1ccc(C=O)cc1 + ClCl | 115.6 | 113.8 |
| Nc1ccc(C(F)Cl)cc1 + Cl → Nc1ccc(CF)cc1 + ClCl | 128.8 | 125.3 |
| Nc1ccc(CF)cc1Cl + Cl → Nc1ccc(CF)cc1 + ClCl | 123.5 | 120.6 |
| Nc1ccc(CF)c([N+](=O)[O-])c1 + O → Nc1ccc(CF)cc1 + O[N+](=O)[O-] | 122.5 | 113.1 |
| CF + Cc1ccc(N)cc1 → Nc1ccc(CF)cc1 + C | -21.3 | -14.6 |
| Nc1ccc(CO)c([N+](=O)[O-])c1 + O → Nc1ccc(CO)cc1 + O[N+](=O)[O-] | 127.0 | 117.4 |
| Nc1ccc(C(O)Cl)cc1 + Cl → Nc1ccc(CO)cc1 + ClCl | 139.4 | 135.7 |
| Nc1ccc(C=O)cc1 + [H][H] → Nc1ccc(CO)cc1 | -49.9 | -15.9 |
| Nc1ccc(CO)cc1[N+](=O)[O-] + O → Nc1ccc(CO)cc1 + O[N+](=O)[O-] | 136.2 | 129.8 |